**Geometry and vibrations, calculated (isolated molecules, Å, at the energy minimum)**

Clc1ccc([C@H]2CC[C@H]2[C@H]2CO2)cc1, C12H13ClO:

Harmonic vibrations (cm^-1): 36, 64, 80, 122, 149, 188, 234, 252, 277, 328, 358, 418, 436, 490, 514, 548, 636, 658, 715, 738, 754, 767, 840, 846, 853, 888, 923, 930, 957, 965, 983, 991, 1020, 1035, 1055, 1081, 1108, 1120, 1122, 1137, 1164, 1179, 1202, 1213, 1232, 1249, 1252, 1273, 1274, 1297, 1307, 1328, 1366, 1386, 1441, 1444, 1480, 1502, 1533, 1534, 1618, 1645, 3051, 3062, 3075, 3080, 3112, 3128, 3129, 3144, 3173, 3196, 3206, 3209, 3213
Zero-point energy: 6.033 eV
Entropy at 298.15 K (vibrations below 60 cm^-1 counted as 60): 460.8 J/(mol K)
Rotational constants (GHz): 1.398, 0.311, 0.281

27
Clc1ccc([C@H]2CC[C@H]2[C@H]2CO2)cc1
Cl -5.1390 -1.0717 -0.6799
C -3.5470 -0.4216 -0.4672
C -2.7001 -0.9806 0.4800
C -1.4246 -0.4553 0.6478
C -0.9826 0.6257 -0.1189
C 0.4001 1.1846 0.0213
C 1.1029 1.2571 1.3959
C 2.4358 0.9189 0.6969
C 1.6331 0.3729 -0.5063
C 1.4366 -1.1133 -0.5114
C 2.5129 -2.0482 -0.1937
O 1.4720 -1.7887 0.7539
C -1.8592 1.1658 -1.0614
C -3.1380 0.6524 -1.2440
H -3.0361 -1.8168 1.0751
H -0.7662 -0.9076 1.3762
H 0.4284 2.1702 -0.4465
H 1.0298 2.1996 1.9339
H 0.7961 0.4421 2.0469
H 2.9944 1.8113 0.4213
H 3.0949 0.2244 1.2117
H 1.9774 0.6706 -1.4982
H 0.6439 -1.4720 -1.1605
H 2.4987 -3.0419 -0.6219
H 3.4861 -1.6635 0.0847
H -1.5391 2.0077 -1.6622
H -3.8111 1.0781 -1.9733

Clc1ccc([C@H]2CC[C@H]2[C@@H]2CO2)cc1, C12H13ClO:

Harmonic vibrations (cm^-1): 34, 57, 88, 113, 123, 162, 217, 273, 284, 306, 330, 415, 428, 446, 502, 544, 630, 642, 705, 734, 764, 804, 839, 843, 858, 895, 927, 935, 958, 964, 983, 987, 1013, 1035, 1044, 1087, 1106, 1120, 1128, 1155, 1162, 1180, 1200, 1223, 1240, 1253, 1255, 1272, 1277, 1290, 1304, 1319, 1330, 1366, 1430, 1465, 1487, 1508, 1533, 1534, 1616, 1647, 3039, 3061, 3067, 3082, 3109, 3116, 3122, 3132, 3180, 3192, 3205, 3210, 3212
Zero-point energy: 6.019 eV
Entropy at 298.15 K (vibrations below 60 cm^-1 counted as 60): 466.0 J/(mol K)
Rotational constants (GHz): 1.233, 0.328, 0.276

27
Clc1ccc([C@H]2CC[C@H]2[C@@H]2CO2)cc1
Cl -4.1571 -2.5704 1.9826
C -2.8079 -1.9344 1.0999
C -1.5313 -2.0340 1.6367
C -0.4555 -1.5126 0.9298
C -0.6406 -0.8893 -0.3054
C 0.5250 -0.3457 -1.0769
C 0.3106 0.8337 -2.0525
C 1.6930 1.3763 -1.6337
C 1.6262 0.4958 -0.3601
C 1.1547 1.2675 0.8321
C 2.1202 1.8544 1.7594
O 1.3890 0.6764 2.1147
C -1.9334 -0.8030 -0.8193
C -3.0213 -1.3239 -0.1268
H -1.3867 -2.5044 2.5979
H 0.5352 -1.5697 1.3599
H 1.0217 -1.1608 -1.6088
H -0.4935 1.4844 -1.7094
H 0.1525 0.5995 -3.1028
H 2.4824 1.0449 -2.3050
H 1.7845 2.4499 -1.4785
H 2.5351 -0.0392 -0.0864
H 0.1827 1.7454 0.7490
H 3.1772 1.6964 1.5820
H 1.8586 2.7395 2.3238
H -2.0997 -0.3226 -1.7746
H -4.0216 -1.2540 -0.5278

C=C/C=C(/O)Cc1ccncc1, C10H11NO:

Harmonic vibrations (cm^-1): 14, 31, 89, 136, 179, 221, 226, 302, 384, 385, 421, 465, 500, 513, 521, 665, 667, 678, 749, 802, 855, 859, 884, 886, 905, 948, 981, 994, 1004, 1008, 1012, 1092, 1107, 1159, 1195, 1229, 1232, 1245, 1257, 1280, 1321, 1333, 1372, 1417, 1447, 1478, 1485, 1532, 1612, 1647, 1653, 1718, 3067, 3123, 3131, 3149, 3169, 3171, 3172, 3189, 3194, 3246, 3823
Zero-point energy: 5.116 eV
Entropy at 298.15 K (vibrations below 60 cm^-1 counted as 60): 436.0 J/(mol K)
Rotational constants (GHz): 1.776, 0.531, 0.450

23
C=C/C=C(/O)Cc1ccncc1
C 2.6555 -1.9527 2.1475
C 1.5211 -1.3698 1.7372
C 0.6131 -1.9682 0.7791
C -0.5235 -1.4137 0.3254
O -1.3223 -2.0152 -0.6028
C -1.0875 -0.0830 0.7082
C -0.8734 0.9500 -0.3716
C -1.9379 1.5832 -0.9997
C -1.6786 2.5344 -1.9809
N -0.4521 2.8886 -2.3671
C 0.5667 2.2714 -1.7599
C 0.4112 1.3079 -0.7736
H 3.3058 -1.4701 2.8609
H 2.9530 -2.9244 1.7765
H 1.2695 -0.3938 2.1334
H 0.8937 -2.9438 0.3926
H -0.9063 -2.8302 -0.8955
H -2.1559 -0.2056 0.8872
H -0.6343 0.2586 1.6362
H -2.9582 1.3411 -0.7359
H -2.4975 3.0360 -2.4806
H 1.5577 2.5637 -2.0824
H 1.2801 0.8355 -0.3344

C=C/C=C(\O)Cc1ccncc1, C10H11NO:

Harmonic vibrations (cm^-1): 30, 49, 63, 104, 170, 174, 263, 333, 336, 383, 385, 417, 489, 530, 589, 634, 678, 681, 759, 814, 839, 872, 887, 895, 913, 950, 980, 994, 1002, 1004, 1010, 1092, 1105, 1116, 1192, 1212, 1237, 1246, 1276, 1305, 1322, 1349, 1369, 1412, 1446, 1467, 1485, 1534, 1612, 1651, 1654, 1722, 3038, 3078, 3123, 3152, 3171, 3172, 3190, 3193, 3198, 3248, 3835
Zero-point energy: 5.110 eV
Entropy at 298.15 K (vibrations below 60 cm^-1 counted as 60): 443.3 J/(mol K)
Rotational constants (GHz): 1.524, 0.545, 0.464

23
C=C/C=C(\O)Cc1ccncc1
C 1.1914 3.2651 -1.2164
C 1.5811 2.4181 -0.2547
C 0.9224 1.1571 0.0256
C 1.2889 0.2848 0.9790
O 2.3430 0.4564 1.8281
C 0.6146 -1.0214 1.2791
C -0.5692 -1.3200 0.4090
C -0.4301 -2.0052 -0.7934
C -1.5543 -2.2400 -1.5756
N -2.7860 -1.8451 -1.2442
C -2.9124 -1.1880 -0.0886
C -1.8494 -0.9042 0.7600
H 0.3426 3.0383 -1.8473
H 1.7113 4.1950 -1.3895
H 2.4410 2.7053 0.3436
H 0.0661 0.8995 -0.5811
H 2.7775 1.2901 1.6339
H 0.3165 -1.0070 2.3297
H 1.3630 -1.8110 1.1810
H 0.5406 -2.3534 -1.1200
H -1.4632 -2.7734 -2.5131
H -3.9152 -0.8753 0.1724
H -2.0202 -0.3657 1.6824

Cc1ccc(Cl)nc1, C6H6ClN:

Harmonic vibrations (cm^-1): 28, 112, 254, 308, 372, 398, 419, 497, 638, 654, 745, 829, 838, 941, 987, 1010, 1046, 1070, 1134, 1160, 1251, 1268, 1315, 1403, 1422, 1497, 1499, 1502, 1611, 1639, 3044, 3112, 3132, 3169, 3183, 3224
Zero-point energy: 2.896 eV
Entropy at 298.15 K (vibrations below 60 cm^-1 counted as 60): 357.7 J/(mol K)
Rotational constants (GHz): 5.740, 1.004, 0.859

14
Cc1ccc(Cl)nc1
C -0.0771 -0.7381 -1.9981
C -0.0758 -0.1648 -0.6116
C 0.8605 -0.5502 0.3469
C 0.8053 -0.0128 1.6218
C -0.2064 0.9048 1.8863
Cl -0.3083 1.5951 3.4735
N -1.1046 1.3005 1.0083
C -1.0283 0.7684 -0.2171
H -0.6837 -1.6428 -2.0431
H 0.9312 -0.9986 -2.3138
H -0.4859 -0.0287 -2.7149
H 1.6329 -1.2651 0.0954
H 1.5138 -0.2823 2.3892
H -1.7735 1.1144 -0.9229